Proton affinities of CCCNc1cccc(-c2ccccc2)c1, calculated (gas phase, 298.15 K, ±3 kJ/mol)

| ion formed | atom | proton affinity (kJ/mol) |
| --- | --- | --- |
| CCC[NH2+]c1cccc(-c2ccccc2)c1 | N | 936 |